**Computed deprotonation enthalpy by substituent (gas phase, 298.15 K, ±2 kJ/mol)**

substituent: molecule; product; deprotonation enthalpy (kJ/mol)
4-fluorophenyl: C=CNC(=O)Nc1ccc(F)cc1; C=CNC(=O)[N-]c1ccc(F)cc1; 1411
H: C=CNC(N)=O; C=CNC([NH-])=O; 1480
amino: C=CNC(=O)NN; C=CNC(=O)[N-]N; 1471
bromo: C=CNC(=O)NBr; C=CNC(=O)[N-]Br; 1406
dimethylphosphino: C=CNC(=O)NP(C)C; C=CNC(=O)[N-]P(C)C; 1451
methyl: C=CNC(=O)NC; C=CNC(=O)[N-]C; 1479